# Calculated conformers (gas phase, atoms numbered as in the SMILES, hydrogens last, ±0.1 kcal/mol)

## BrCCc1cccc(Cc2ccccc2)c1

| conformer | shape | relative energy (kcal/mol) |
| --- | --- | --- |
| 1 | Br1-C2-C3-C4 -180°; C2-C3-C4-C5 91°; C7-C8-C9-C10 -133°; C8-C9-C10-C11 -112° | 0.00 |
| 2 | Br1-C2-C3-C4 180°; C2-C3-C4-C5 -90°; C7-C8-C9-C10 112°; C8-C9-C10-C11 115° | 0.09 |
| 3 | Br1-C2-C3-C4 179°; C2-C3-C4-C5 -91°; C7-C8-C9-C10 -121°; C8-C9-C10-C11 64° | 0.20 |
| 4 | Br1-C2-C3-C4 -180°; C2-C3-C4-C5 93°; C7-C8-C9-C10 -60°; C8-C9-C10-C11 -61° | 0.27 |
| 5 | Br1-C2-C3-C4 -180°; C2-C3-C4-C5 -90°; C7-C8-C9-C10 -65°; C8-C9-C10-C11 -64° | 0.31 |

## Brc1cccc(CCCc2ccccc2)c1

| conformer | shape | relative energy (kcal/mol) |
| --- | --- | --- |
| 1 | C5-C6-C7-C8 -64°; C6-C7-C8-C9 -60°; C7-C8-C9-C10 -60°; C8-C9-C10-C11 -60° | 0.00 |
| 2 | C5-C6-C7-C8 -117°; C6-C7-C8-C9 61°; C7-C8-C9-C10 60°; C8-C9-C10-C11 -118° | 0.25 |
| 3 | C5-C6-C7-C8 -90°; C6-C7-C8-C9 -179°; C7-C8-C9-C10 -63°; C8-C9-C10-C11 -73° | 0.76 |
| 4 | C5-C6-C7-C8 -85°; C6-C7-C8-C9 -180°; C7-C8-C9-C10 64°; C8-C9-C10-C11 -106° | 0.78 |
| 5 | C5-C6-C7-C8 -106°; C6-C7-C8-C9 62°; C7-C8-C9-C10 179°; C8-C9-C10-C11 -89° | 0.85 |

## C#CCCc1cccc(-c2ccccc2)c1

| conformer | shape | relative energy (kcal/mol) |
| --- | --- | --- |
| 1 | C2-C3-C4-C5 64°; C3-C4-C5-C6 87°; C8-C9-C10-C11 -141° | 0.00 |
| 2 | C2-C3-C4-C5 -180°; C3-C4-C5-C6 -92°; C8-C9-C10-C11 -142° | 0.08 |
| 3 | C2-C3-C4-C5 180°; C3-C4-C5-C6 93°; C8-C9-C10-C11 40° | 0.12 |
| 4 | C2-C3-C4-C5 -63°; C3-C4-C5-C6 -83°; C8-C9-C10-C11 40° | 0.26 |
| 5 | C2-C3-C4-C5 64°; C3-C4-C5-C6 -98°; C8-C9-C10-C11 141° | 0.36 |

## C#CCCc1cccc(OC(C)=O)c1

| conformer | shape | relative energy (kcal/mol) |
| --- | --- | --- |
| 1 | C2-C3-C4-C5 -179°; C3-C4-C5-C6 -92°; C8-C9-O10-C11 121°; C9-O10-C11-C12 179° | 0.00 |
| 2 | C2-C3-C4-C5 180°; C3-C4-C5-C6 -89°; C8-C9-O10-C11 74°; C9-O10-C11-C12 -180° | 0.25 |
| 3 | C2-C3-C4-C5 67°; C3-C4-C5-C6 -92°; C8-C9-O10-C11 126°; C9-O10-C11-C12 180° | 0.27 |
| 4 | C2-C3-C4-C5 180°; C3-C4-C5-C6 -88°; C8-C9-O10-C11 -68°; C9-O10-C11-C12 180° | 0.29 |
| 5 | C2-C3-C4-C5 65°; C3-C4-C5-C6 -95°; C8-C9-O10-C11 -124°; C9-O10-C11-C12 180° | 0.40 |